## Reaction thermochemistry (calculated, isolated molecules, 298.15 K, from a machine-learned potential, ±0.03 eV)

reaction                                                                                reaction enthalpy (eV)  ΔG (eV)  log10 K
CC(=O)OCCCCCC(N)=O + chlorine (ClCl) → CC(=O)OCCCCC(Cl)C(N)=O + hydrogen chloride (Cl)  -1.293                  -1.248   21.1
CC(=O)OCCCCCC(N)=O + water (O) → acetic acid (CC(=O)O) + NC(=O)CCCCCO                   0.222                   0.148    -2.5
CC(=O)OCCCCCC(N)=O + methane (C) → CCC(N)=O + CCCCOC(C)=O                               0.182                   -0.021   0.4
CC(=O)OCCCCCC(N)=O + water (O) → CC(=O)OCCCCCC(=O)O + ammonia (N)                       0.055                   0.060    -1.0
CC(=O)OCCCCCC(N)=O + chlorine (ClCl) → NC(=O)CCCCCOC(=O)CCl + hydrogen chloride (Cl)    -1.029                  -0.992   16.8